Computed geometry (isolated molecules, Å, at the energy minimum):

38
C12H21BrFN3
Br 2.8506 1.7975 1.2711
H -0.0817 -1.0694 -2.4107
C -0.0220 1.9341 1.6447
H -2.7291 -1.8250 4.2271
H 0.3921 2.3980 2.5380
H -0.5256 -3.0538 2.5180
H -0.9891 -0.9312 1.1762
N 0.6772 0.6408 -0.2833
H -0.6787 -2.9261 4.2809
H 0.7474 -2.2704 3.4790
H -0.8938 0.7757 -4.6977
C 1.0158 0.9855 1.0410
H 2.2383 1.6392 -1.2316
H 1.6746 -0.8685 -4.6506
C 1.6790 1.0905 -3.7580
C -0.3142 -0.0793 -4.3477
H -2.9742 -0.4032 3.2088
N 0.9202 0.7666 -2.5569
N -1.0025 -1.1261 3.2880
C -2.4414 -1.3475 3.2922
C 1.1478 0.0790 -4.7687
H -0.7766 -0.9838 -4.7350
C 1.3243 1.0505 -1.3075
F -2.2179 1.1001 1.1217
H -1.5888 1.2850 3.0093
H 1.3349 -0.0189 2.9204
H -2.7596 -1.9902 2.4571
H -1.1281 0.3440 -2.3425
C -0.6099 -0.4208 2.0747
C 0.9078 -0.2407 1.9418
H -0.3377 2.7086 0.9506
H 1.4719 2.1121 -4.0882
H 1.2675 0.4141 -5.7962
C -1.1742 1.0129 2.0400
C -0.2427 -0.0693 -2.8229
H 1.4159 -1.0976 1.5072
C -0.3270 -2.4099 3.3894
H 2.7494 0.9970 -3.5794

Structure: CN(C)[C@@H]1C[C@@](Br)(/N=C/N2CCCC2)C[C@H]1F

38
C12H21BrFN3
H 1.5164 0.1316 1.4350
C -1.4783 -2.8316 -1.6152
H -2.3981 -4.1498 0.9651
H 3.0254 4.2478 1.6649
N -1.8866 -2.5035 -0.2564
C 1.5091 2.2365 0.7561
C 3.8458 1.7965 1.0828
H -1.8396 -2.0649 -2.3050
C -1.5232 -1.3588 0.3456
H -1.4776 -4.9878 -1.5233
H -3.7988 -5.1198 -0.7534
F -0.1117 4.0100 0.5793
H -1.6092 2.2938 -0.3692
H 3.7397 0.7401 0.8483
C -2.8686 -3.4346 0.2847
H -0.3922 -2.8564 -1.6936
H -2.3691 -4.3536 -2.9060
C 1.1940 0.7489 0.6006
H -3.6476 -2.9031 0.8292
C -0.6006 1.9063 -0.4809
C -3.3821 -4.1383 -0.9670
H 4.8454 2.1109 0.7882
C 0.4558 2.9444 -0.1146
H 4.1186 4.2487 0.2627
H 1.3231 2.5437 1.7968
N -0.7325 -0.5238 -0.2162
H 3.7511 1.9245 2.1726
H 2.4034 4.6107 0.0495
C 3.1140 3.9964 0.5973
C -0.3152 0.6790 0.3842
H -1.9485 -1.1941 1.3346
H 1.6568 0.3751 -0.3167
Br -1.1533 1.0557 2.2026
H -0.4621 1.5869 -1.5146
H 0.9234 3.3667 -1.0026
C -2.1389 -4.1873 -1.8567
H -4.1544 -3.5298 -1.4386
N 2.8663 2.5829 0.3498

Structure: CN(C)[C@@H]1C[C@](Br)(/N=C/N2CCCC2)C[C@H]1F

32
C10H15N5O2
C -2.9208 -1.9961 3.1564
C -1.1018 1.5903 0.2285
N -1.1709 -1.6506 1.7436
N -0.8726 0.3115 0.6468
C -2.8138 0.0281 2.1744
C -0.1124 2.1419 -0.7884
N 1.4099 -0.7205 -0.6375
H 1.0785 -2.7657 -0.7892
H 2.7512 -0.0453 0.8435
H -3.4241 -2.6803 3.8233
C -0.3875 1.6210 -2.1999
C 1.2094 -1.9153 -1.4542
H -0.2523 3.2189 -0.7479
C 2.5935 -0.9021 0.1935
H -3.1952 1.0219 2.0054
H -0.1490 2.3908 -2.9368
N -1.8237 -2.4575 2.5745
O -2.0443 2.2707 0.5964
N -3.4560 -0.7785 2.9981
H 0.3217 -1.7997 -2.0655
C -1.6437 -0.4241 1.5321
H 1.9825 2.5501 -1.0352
H 3.4966 -1.0484 -0.4144
H 2.4759 0.4693 -2.0128
H 2.0698 -2.1039 -2.1100
O 0.4687 0.4979 -2.3945
H -0.0576 -0.2008 0.2584
H -1.4151 1.2956 -2.3501
H 1.6464 1.6178 0.4198
H 2.4486 -1.7796 0.8192
C 1.3621 1.7574 -0.6193
C 1.5259 0.4853 -1.4584

Structure: CN(C)[C@@H]1C[C@H](C(=O)Nc2cncnn2)CO1

41
C12H20N4O4S
N -0.9802 -0.3602 0.0644
C 2.2008 -0.0366 3.3552
C -1.1841 -1.1884 -1.1394
C 2.1006 1.8875 2.1851
S -0.5021 1.9097 1.2993
H 0.1286 -0.6423 3.0225
H -3.1037 -2.1161 0.6832
C 0.9327 0.0550 2.8740
C -0.7438 -3.2445 0.1129
H -1.3907 1.5674 -0.7879
H -1.9796 -0.7665 -1.7653
H 2.6741 -0.7797 3.9695
O -1.7028 1.5928 2.0194
N -1.6163 -2.5284 -0.8050
H -1.8365 -0.3365 0.6077
H -1.1204 -4.2609 0.2176
C 0.0949 -1.1967 -1.9646
H 0.8875 -1.6837 -1.3965
N 2.9024 1.0844 2.9286
O -0.2089 3.2796 0.9517
C 0.6946 1.0490 -1.0177
H 1.4760 0.6082 -0.3968
H 0.9639 2.0780 -1.2437
C -0.6114 1.0035 -0.2470
C 0.5687 0.2145 -2.2977
C 0.8563 1.2785 2.1310
H -3.6296 -2.0152 -1.0127
H -0.0869 -1.7703 -2.8711
O -1.2604 0.3824 -3.8835
H -0.6984 -2.7842 1.1073
H -3.3270 -3.5865 -0.2663
H 3.1845 3.5812 2.1679
C -2.9854 -2.5538 -0.3197
H 3.8766 1.2559 3.0935
H 0.2664 -3.3034 -0.2827
H 1.8096 3.5914 1.2251
H 1.5553 0.1704 -2.7661
C -0.3224 0.8843 -3.3210
H -0.5324 2.4957 -4.2393
N 2.5769 3.0338 1.5787
O 0.0727 2.1507 -3.5709

Structure: CN(C)[C@@H]1C[C@@H](C(=O)O)C[C@H](S(=O)(=O)c2cc[nH]c2N)N1

41
C12H20N4O4S
N 2.8086 -1.4994 -0.0665
C 0.1033 3.2484 -0.7584
H -1.3840 -0.2734 2.1925
H -4.9913 -1.5144 -2.1727
C 1.5464 1.9265 -2.1380
H 3.3784 -0.6988 4.3274
H -1.1671 0.8632 -2.5707
O -0.9690 -2.8661 2.0184
N -0.3628 0.7295 0.7027
C -3.4507 -0.4874 -1.9434
C 1.2739 -1.5701 1.9305
C -0.0518 0.8106 -0.7221
H 4.3501 -0.8038 2.0051
C 2.4836 -1.4060 1.2735
S -0.2146 -1.9828 1.1759
O 0.0991 -2.3865 -0.1802
H 0.5505 -0.0428 -1.0542
C -1.1299 -0.3987 1.1380
H 0.8427 4.0419 -0.6592
H 2.2551 2.7536 -2.1568
C -2.1502 -0.4603 -1.1827
H -1.9586 1.6740 -1.2240
H -0.5352 3.4856 -1.6201
N 0.7961 1.9777 -0.8984
N 3.3969 -1.0406 2.2089
C 1.4871 -1.2809 3.3192
H 2.0698 -1.9704 -0.5733
H 2.1056 0.9934 -2.1889
H -3.0916 0.2214 0.6309
H 0.9126 2.0086 -3.0331
O -3.8184 0.3363 -2.7403
H -0.5098 3.2305 0.1393
H 0.7507 -1.3436 4.1006
H -2.8751 -1.5272 0.5698
H 3.7026 -1.9340 -0.2350
H -1.5849 -1.3406 -1.4980
C -1.3627 0.8032 -1.5001
C -2.4089 -0.5745 0.3249
C 2.8017 -0.9595 3.4597
H 0.4927 0.8313 1.2351
O -4.1908 -1.5738 -1.6365

Structure: CN(C)[C@@H]1C[C@H](C(=O)O)C[C@@H](S(=O)(=O)c2cc[nH]c2N)N1

41
C12H20N4O4S
O 1.3173 -3.2952 0.3631
S 1.6421 -1.9101 0.1204
H 0.6944 1.5458 -4.0441
H 2.3487 1.2555 3.8499
H -0.8985 -0.7847 1.0138
H -1.6217 1.3848 -0.1009
C -0.4683 0.8588 -1.8378
H -1.2813 -2.3303 0.2546
C -1.0377 -1.2878 0.0558
N -0.0770 2.1995 -2.2160
H 1.1878 2.7175 -0.5743
C -1.7612 0.8450 -1.0386
H -0.6610 0.3276 -2.7834
C 2.0858 0.4149 3.2352
C -2.1586 -0.5992 -0.7112
N 0.6270 -2.8356 3.1088
H 0.1705 -1.8528 -1.6405
H -0.5235 3.1282 -0.3848
C 0.2904 3.0614 -1.1016
H 1.2170 -0.8113 4.7480
H 2.6578 0.8688 1.1773
H -2.5380 1.3413 -1.6177
H 1.9514 1.8741 -2.8305
O 2.7932 -1.5711 -0.6688
H 0.4762 4.0614 -1.4905
C 2.2320 0.1987 1.9013
H 1.0976 3.2082 -3.6078
C 0.9746 2.1988 -3.2188
C 0.2423 -1.2013 -0.7535
H 0.7009 -3.4760 2.3295
C 1.7196 -1.1132 1.6331
O -4.5030 -0.3050 -0.6947
C 1.2693 -1.6472 2.8315
C -3.4387 -0.6018 0.0819
H 0.9130 -3.2660 3.9734
H -5.2703 -0.2928 -0.1091
H -2.3566 -1.1248 -1.6500
O -3.5376 -0.8106 1.2624
N 0.5769 0.1715 -1.0676
N 1.5000 -0.7162 3.7906
H 1.4471 0.1713 -1.5884

Structure: CN(C)[C@@H]1C[C@H](C(=O)O)C[C@H](S(=O)(=O)c2cc[nH]c2N)N1